**Tautomeric equilibria (computed, isolated molecules, 298.15 K, from a machine-learned potential, ±0.5 kcal/mol)**

{"tautomer_a": "C=C1C=NC(C(=O)O)=CN1", "tautomer_b": "Cc1cnc(C(=O)O)cn1", "delta_h_a_to_b_kcal_per_mol": -17.6, "delta_g_a_to_b_kcal_per_mol": -18.1}
{"tautomer_a": "C=C1C=NC(C(=O)O)C=N1", "tautomer_b": "Cc1cnc(C(=O)O)cn1", "delta_h_a_to_b_kcal_per_mol": -28.1, "delta_g_a_to_b_kcal_per_mol": -28.5}
{"tautomer_a": "C=c1cnc(=C(O)O)cn1", "tautomer_b": "Cc1cnc(C(=O)O)cn1", "delta_h_a_to_b_kcal_per_mol": -33.5, "delta_g_a_to_b_kcal_per_mol": -34.0}
{"tautomer_a": "C=CCC1=C(O)NC1", "tautomer_b": "C=CCC1CNC1=O", "delta_h_a_to_b_kcal_per_mol": -30.7, "delta_g_a_to_b_kcal_per_mol": -30.8}
{"tautomer_a": "C=CCC1CN=C1O", "tautomer_b": "C=CCC1CNC1=O", "delta_h_a_to_b_kcal_per_mol": -16.2, "delta_g_a_to_b_kcal_per_mol": -16.3}
{"tautomer_a": "NCS(=O)(=O)NC=CO", "tautomer_b": "NCS(=O)(=O)NCC=O", "delta_h_a_to_b_kcal_per_mol": -9.4, "delta_g_a_to_b_kcal_per_mol": -8.7}
{"tautomer_a": "CC(C)c1cccc(C=CCC(=N)O)c1", "tautomer_b": "CC(C)c1cccc(C=CCC(N)=O)c1", "delta_h_a_to_b_kcal_per_mol": -11.2, "delta_g_a_to_b_kcal_per_mol": -11.7}
{"tautomer_a": "CC(C)c1cccc(C=CC=C(N)O)c1", "tautomer_b": "CC(C)c1cccc(C=CCC(N)=O)c1", "delta_h_a_to_b_kcal_per_mol": -17.8, "delta_g_a_to_b_kcal_per_mol": -18.0}
{"tautomer_a": "C=CC(CC(C=C)c1ccc(N)cc1)=C(O)O", "tautomer_b": "C=CC(CC(C=C)c1ccc(N)cc1)C(=O)O", "delta_h_a_to_b_kcal_per_mol": -19.1, "delta_g_a_to_b_kcal_per_mol": -19.4}